Bond strengths (calculated, gas phase, 298.15 K, from a machine-learned potential, ±0.02 eV)

CSc1nc(C2CC2)cs1:

bond	radicals formed	bond dissociation enthalpy (eV)
C-H	CSc1nc(C2CC2)[c]s1 + [H] (hydrogen atom)	5.147
C-C	CSc1n[c]cs1 + [CH]1CC1	5.067
C-H	CSc1nc(C2[CH]C2)cs1 + [H] (hydrogen atom)	4.717
C-H	CSc1nc([C]2CC2)cs1 + [H] (hydrogen atom)	4.325
C-H	[CH2]Sc1nc(C2CC2)cs1 + [H] (hydrogen atom)	4.130
C-S	C[S] + [c]1nc(C2CC2)cs1	3.765
C-S	[CH3] (methyl radical) + [S]c1nc(C2CC2)cs1	2.879

CSc1nc(C=O)cs1:

bond	radicals formed	bond dissociation enthalpy (eV)
C-H	CSc1nc(C=O)[c]s1 + [H] (hydrogen atom)	5.205
C-C	CSc1n[c]cs1 + [CH]=O (formyl radical)	4.357
C-H	[CH2]Sc1nc(C=O)cs1 + [H] (hydrogen atom)	4.153
C-H	CSc1nc([C]=O)cs1 + [H] (hydrogen atom)	4.000
C-S	C[S] + O=Cc1cs[c]n1	3.803
C-S	[CH3] (methyl radical) + O=Cc1csc([S])n1	2.999

CSc1nc(Cc2ccccc2)cs1:

bond	radicals formed	bond dissociation enthalpy (eV)
C-H	CSc1nc(Cc2ccccc2)[c]s1 + [H] (hydrogen atom)	5.132
C-H	CSc1nc(Cc2cc[c]cc2)cs1 + [H] (hydrogen atom)	4.894
C-H	CSc1nc(Cc2[c]cccc2)cs1 + [H] (hydrogen atom)	4.877
C-H	CSc1nc(Cc2c[c]ccc2)cs1 + [H] (hydrogen atom)	4.875
C-H	[CH2]Sc1nc(Cc2ccccc2)cs1 + [H] (hydrogen atom)	4.140
C-C	CSc1n[c]cs1 + [CH2]c1ccccc1 (benzyl radical)	4.078
C-C	[CH2]c1csc(SC)n1 + [c]1ccccc1 (phenyl radical)	3.925
C-S	C[S] + [c]1nc(Cc2ccccc2)cs1	3.734
C-H	CSc1nc([CH]c2ccccc2)cs1 + [H] (hydrogen atom)	3.491
C-S	[CH3] (methyl radical) + [S]c1nc(Cc2ccccc2)cs1	2.887

CSc1nc(Cl)cs1:

bond	radicals formed	bond dissociation enthalpy (eV)
C-H	CSc1nc(Cl)[c]s1 + [H] (hydrogen atom)	5.209
C-Cl	CSc1n[c]cs1 + [Cl] (chlorine atom)	4.202
C-H	[CH2]Sc1nc(Cl)cs1 + [H] (hydrogen atom)	4.151
C-S	C[S] + Clc1cs[c]n1	3.821
C-S	[CH3] (methyl radical) + [S]c1nc(Cl)cs1	2.951

CSc1nc(N(C)C)cs1:

bond	radicals formed	bond dissociation enthalpy (eV)
C-H	CSc1nc(N(C)C)[c]s1 + [H] (hydrogen atom)	4.706
C-N	CSc1n[c]cs1 + C[N]C	4.328
C-H	[CH2]Sc1nc(N(C)C)cs1 + [H] (hydrogen atom)	4.127
C-H	[CH2]N(C)c1csc(SC)n1 + [H] (hydrogen atom)	3.982
C-S	C[S] + CN(C)c1cs[c]n1	3.765
C-N	C[N]c1csc(SC)n1 + [CH3] (methyl radical)	2.964
C-S	[CH3] (methyl radical) + CN(C)c1csc([S])n1	2.733

CSc1nc(N)cs1:

bond	radicals formed	bond dissociation enthalpy (eV)
C-H	CSc1nc(N)[c]s1 + [H] (hydrogen atom)	4.831
C-N	CSc1n[c]cs1 + [NH2] (amino radical)	4.629
C-H	[CH2]Sc1nc(N)cs1 + [H] (hydrogen atom)	4.127
C-S	C[S] + Nc1cs[c]n1	3.783
N-H	CSc1nc([NH])cs1 + [H] (hydrogen atom)	3.764
C-S	[CH3] (methyl radical) + Nc1csc([S])n1	2.747

CSc1nc(NC(C)=O)cs1:

bond	radicals formed	bond dissociation enthalpy (eV)
C-H	CSc1nc(NC(C)=O)[c]s1 + [H] (hydrogen atom)	5.161
C-N	CSc1n[c]cs1 + CC([NH])=O	4.982
C-H	[CH2]C(=O)Nc1csc(SC)n1 + [H] (hydrogen atom)	4.239
N-H	CSc1nc([N]C(C)=O)cs1 + [H] (hydrogen atom)	4.152
C-H	[CH2]Sc1nc(NC(C)=O)cs1 + [H] (hydrogen atom)	4.133
C-C	CSc1nc(N[C]=O)cs1 + [CH3] (methyl radical)	3.873
C-S	C[S] + CC(=O)Nc1cs[c]n1	3.798
C-N	CSc1nc([NH])cs1 + C[C]=O (acetyl radical)	3.530
C-S	[CH3] (methyl radical) + CC(=O)Nc1csc([S])n1	2.840

CSc1nc(S(C)(=O)=O)cs1:

bond	radicals formed	bond dissociation enthalpy (eV)
C-H	CSc1nc(S(C)(=O)=O)[c]s1 + [H] (hydrogen atom)	5.245
C-H	[CH2]S(=O)(=O)c1csc(SC)n1 + [H] (hydrogen atom)	4.541
C-H	[CH2]Sc1nc(S(C)(=O)=O)cs1 + [H] (hydrogen atom)	4.165
C-S	C[S] + CS(=O)(=O)c1cs[c]n1	3.842
C-S	CSc1n[c]cs1 + C[S](=O)=O	3.599
C-S	CSc1nc([S](=O)=O)cs1 + [CH3] (methyl radical)	3.184
C-S	[CH3] (methyl radical) + CS(=O)(=O)c1csc([S])n1	3.040